## Calculated reaction thermochemistry (gas phase, 298.15 K, ±0.8 kcal/mol)

| reaction | type | heat of reaction (kcal/mol) |
| --- | --- | --- |
| COC(=O)CC(O)C(O)OC(F)(F)F + ClCl (chlorine) ⇌ COC(=O)C(Cl)C(O)C(O)OC(F)(F)F + Cl (hydrogen chloride) | chlorination of a saturated carbon | -23.0 |
| COC(=O)CC(O)C(O)OC(F)(F)F ⇌ COC(=O)CC(O)C(=O)OC(F)(F)F + [H][H] (hydrogen) | loss of hydrogen from the alcohol | 12.9 |
| COC(=O)CC(O)C(O)OC(F)(F)F ⇌ COC(=O)CC(=O)C(O)OC(F)(F)F + [H][H] (hydrogen) | loss of hydrogen from the alcohol | 21.4 |
| COC(=O)CC(O)C(O)OC(F)(F)F + O (water) ⇌ CO (methanol) + O=C(O)CC(O)C(O)OC(F)(F)F | hydrolysis of the C(=O)-O bond | 5.3 |
| COC(=O)CC(O)C(O)OC(F)(F)F + ClCl (chlorine) ⇌ COC(=O)CC(O)(Cl)C(O)OC(F)(F)F + Cl (hydrogen chloride) | chlorination of a saturated carbon | -31.6 |
| COC(=O)CC(O)C(O)OC(F)(F)F ⇌ COC(=O)CC(O)=COC(F)(F)F + O (water) | loss of water | 17.4 |
| COC(=O)CC(O)C(O)OC(F)(F)F + C (methane) ⇌ CC(O)C(O)OC(F)(F)F + COC(C)=O (methyl acetate) | exchange of groups with methane | 3.1 |
| COC(=O)CC(O)C(O)OC(F)(F)F ⇌ COC(=O)CC=C(O)OC(F)(F)F + O (water) | loss of water | 12.3 |
| FC(F)(F)Oc1ccc[nH]1 + O[N+](=O)[O-] (nitric acid) ⇌ O=[N+]([O-])c1ccc(OC(F)(F)F)[nH]1 + O (water) | nitration of the aromatic ring with nitric acid | -29.1 |
| FC(F)(F)Oc1ccc[nH]1 + ClCl (chlorine) ⇌ FC(F)(F)Oc1[nH]ccc1Cl + Cl (hydrogen chloride) | chlorination of the aromatic ring | -25.6 |
| FC(F)(F)Oc1ccc[nH]1 + O[N+](=O)[O-] (nitric acid) ⇌ O=[N+]([O-])c1c[nH]c(OC(F)(F)F)c1 + O (water) | nitration of the aromatic ring with nitric acid | -29.2 |
| FC(F)(F)Oc1ccc[nH]1 + ClCl (chlorine) ⇌ FC(F)(F)Oc1ccc(Cl)[nH]1 + Cl (hydrogen chloride) | chlorination of the aromatic ring | -26.2 |
| CSc1cc(N)c(C#N)o1 + C (methane) ⇌ C#N (hydrogen cyanide) + CSc1cc(N)c(C)o1 | exchange of groups with methane | 7.9 |
| CSc1cc(N)c(C#N)o1 + O (water) ⇌ CSc1cc(N)c(C(N)=O)o1 | addition of water to the C≡N bond | -24.6 |
| CSc1cc(N)c(C#N)o1 + ClCl (chlorine) ⇌ CSc1oc(C#N)c(N)c1Cl + Cl (hydrogen chloride) | chlorination of the aromatic ring | -26.3 |
| CSc1cc(N)c(C#N)o1 + O[N+](=O)[O-] (nitric acid) ⇌ CSc1oc(C#N)c(N)c1[N+](=O)[O-] + O (water) | nitration of the aromatic ring with nitric acid | -29.6 |
| CSc1cc(N)c(C#N)o1 + OO (hydrogen peroxide) ⇌ CS(=O)c1cc(N)c(C#N)o1 + O (water) | oxidation of the sulfur atom with hydrogen peroxide | -46.7 |
| CSc1cc(N)c(C#N)o1 + ClCl (chlorine) ⇌ N#Cc1oc(SCCl)cc1N + Cl (hydrogen chloride) | chlorination of a saturated carbon | -26.2 |
| C#CC1CCCC(S)C1 + [H][H] (hydrogen) ⇌ C=CC1CCCC(S)C1 | hydrogenation of the C#C bond to C=C | -40.2 |
| C#CC1CCCC(S)C1 + ClCl (chlorine) ⇌ C#CC1CCCC(S)(Cl)C1 + Cl (hydrogen chloride) | chlorination of a saturated carbon | -30.1 |
| C#CC1CCCC(S)C1 + ClCl (chlorine) ⇌ C#CC1(Cl)CCCC(S)C1 + Cl (hydrogen chloride) | chlorination of a saturated carbon | -29.3 |
| C#CC1CCCC(S)C1 + C (methane) ⇌ C#C (acetylene) + CC1CCCC(S)C1 | exchange of groups with methane | 6.4 |
| CC(=O)NCCc1cccc(F)c1 + C (methane) ⇌ CCNC(C)=O + Cc1cccc(F)c1 | exchange of groups with methane | 3.9 |
| CC(=O)NCCc1cccc(F)c1 + ClCl (chlorine) ⇌ CC(=O)NCCc1cccc(F)c1Cl + Cl (hydrogen chloride) | chlorination of the aromatic ring | -27.4 |
| CC(=O)NCCc1cccc(F)c1 + O (water) ⇌ CC(=O)O (acetic acid) + NCCc1cccc(F)c1 | hydrolysis of the C(=O)-N bond | 6.2 |
| CC(=O)NCCc1cccc(F)c1 + O[N+](=O)[O-] (nitric acid) ⇌ CC(=O)NCCc1cccc(F)c1[N+](=O)[O-] + O (water) | nitration of the aromatic ring with nitric acid | -23.5 |
| CC(=O)NCCc1cccc(F)c1 + ClCl (chlorine) ⇌ CC(=O)NCC(Cl)c1cccc(F)c1 + Cl (hydrogen chloride) | chlorination of a saturated carbon | -30.0 |
| CC(=O)NCCc1cccc(F)c1 + O[N+](=O)[O-] (nitric acid) ⇌ CC(=O)NCCc1cc(F)cc([N+](=O)[O-])c1 + O (water) | nitration of the aromatic ring with nitric acid | -29.3 |
| CC(=O)NCCc1cccc(F)c1 + C (methane) ⇌ CC (ethane) + O=CNCCc1cccc(F)c1 | exchange of groups with methane | 9.0 |
| CC(=O)NCCc1cccc(F)c1 + ClCl (chlorine) ⇌ CC(=O)NC(Cl)Cc1cccc(F)c1 + Cl (hydrogen chloride) | chlorination of a saturated carbon | -31.1 |
| CC(C)(C)C(O)C(=O)OCC=O + [H][H] (hydrogen) ⇌ CC(C)(C)C(O)C(=O)OCCO | hydrogenation of the C=O bond | -19.8 |
| CC(C)(C)C(O)C(=O)OCC=O + C#N (hydrogen cyanide) ⇌ CC(C)(C)C(O)C(=O)OCC(O)C#N | addition of hydrogen cyanide to the carbonyl group | -13.3 |
| CC(C)(C)C(O)C(=O)OCC=O ⇌ CC(C)(C)C(=O)C(=O)OCC=O + [H][H] (hydrogen) | loss of hydrogen from the alcohol | 22.7 |
| CC(C)(C)C(O)C(=O)OCC=O + C (methane) ⇌ CC(=O)OCC=O + CC(C)(C)CO | exchange of groups with methane | 5.1 |
| CC(C)(C)C(O)C(=O)OCC=O + ClCl (chlorine) ⇌ CC(C)(C)C(O)C(=O)OC(Cl)C=O + Cl (hydrogen chloride) | chlorination of a saturated carbon | -25.8 |
| CC(C)(C)C(O)C(=O)OCC=O + CO (methanol) ⇌ COC(O)COC(=O)C(O)C(C)(C)C | addition of methanol to the carbonyl group | -13.4 |
| CC(C)(C)C(O)C(=O)OCC=O + ClCl (chlorine) ⇌ CC(C)(CCl)C(O)C(=O)OCC=O + Cl (hydrogen chloride) | chlorination of a saturated carbon | -27.2 |
| CC(C)(C)C(O)C(=O)OCC=O + O (water) ⇌ CC(C)(C)C(O)C(=O)O + O=CCO | hydrolysis of the C(=O)-O bond | 1.9 |
| COC(=O)c1cccc(CN)c1OC(C)=O + ClCl (chlorine) ⇌ COC(=O)c1c(Cl)ccc(CN)c1OC(C)=O + Cl (hydrogen chloride) | chlorination of the aromatic ring | -25.2 |
| COC(=O)c1cccc(CN)c1OC(C)=O + O (water) ⇌ CC(=O)Oc1c(CN)cccc1C(=O)O + CO (methanol) | hydrolysis of the C(=O)-O bond | 5.2 |
| COC(=O)c1cccc(CN)c1OC(C)=O + ClCl (chlorine) ⇌ CC(=O)Oc1c(CN)cccc1C(=O)OCCl + Cl (hydrogen chloride) | chlorination of a saturated carbon | -26.5 |
| COC(=O)c1cccc(CN)c1OC(C)=O + C (methane) ⇌ CC(=O)Oc1c(C)cccc1CN + COC=O (methyl formate) | exchange of groups with methane | 7.4 |
| COC(=O)c1cccc(CN)c1OC(C)=O + ClCl (chlorine) ⇌ COC(=O)c1cccc(C(N)Cl)c1OC(C)=O + Cl (hydrogen chloride) | chlorination of a saturated carbon | -32.0 |
| COC(=O)c1cccc(CN)c1OC(C)=O + O[N+](=O)[O-] (nitric acid) ⇌ COC(=O)c1c([N+](=O)[O-])ccc(CN)c1OC(C)=O + O (water) | nitration of the aromatic ring with nitric acid | -24.4 |
| COC(=O)c1cccc(CN)c1OC(C)=O + O[N+](=O)[O-] (nitric acid) ⇌ COC(=O)c1ccc([N+](=O)[O-])c(CN)c1OC(C)=O + O (water) | nitration of the aromatic ring with nitric acid | -26.8 |
| COC(=O)c1cccc(CN)c1OC(C)=O + ClCl (chlorine) ⇌ COC(=O)c1ccc(Cl)c(CN)c1OC(C)=O + Cl (hydrogen chloride) | chlorination of the aromatic ring | -29.6 |
| CS(=O)(=O)CNc1ccccc1 + O[N+](=O)[O-] (nitric acid) ⇌ CS(=O)(=O)CNc1cccc([N+](=O)[O-])c1 + O (water) | nitration of the aromatic ring with nitric acid | -30.2 |
| CS(=O)(=O)CNc1ccccc1 + ClCl (chlorine) ⇌ CS(=O)(=O)CNc1ccc(Cl)cc1 + Cl (hydrogen chloride) | chlorination of the aromatic ring | -28.7 |
| CS(=O)(=O)CNc1ccccc1 + ClCl (chlorine) ⇌ O=S(=O)(CCl)CNc1ccccc1 + Cl (hydrogen chloride) | chlorination of a saturated carbon | -23.6 |
| CS(=O)(=O)CNc1ccccc1 + ClCl (chlorine) ⇌ CS(=O)(=O)CNc1cccc(Cl)c1 + Cl (hydrogen chloride) | chlorination of the aromatic ring | -29.4 |
| CS(=O)(=O)CNc1ccccc1 + O[N+](=O)[O-] (nitric acid) ⇌ CS(=O)(=O)CNc1ccccc1[N+](=O)[O-] + O (water) | nitration of the aromatic ring with nitric acid | -30.5 |
| CS(=O)(=O)CNc1ccccc1 + ClCl (chlorine) ⇌ CS(=O)(=O)C(Cl)Nc1ccccc1 + Cl (hydrogen chloride) | chlorination of a saturated carbon | -27.2 |
| N#CCOC(=O)C(N)CN + ClCl (chlorine) ⇌ N#CCOC(=O)C(N)C(N)Cl + Cl (hydrogen chloride) | chlorination of a saturated carbon | -35.4 |
| N#CCOC(=O)C(N)CN + ClCl (chlorine) ⇌ N#CCOC(=O)C(N)(Cl)CN + Cl (hydrogen chloride) | chlorination of a saturated carbon | -33.1 |
| N#CCOC(=O)C(N)CN + O (water) ⇌ NCC(N)C(=O)OCC(N)=O | addition of water to the C≡N bond | -26.6 |
| N#CCOC(=O)C(N)CN + C (methane) ⇌ CC#N (acetonitrile) + COC(=O)C(N)CN | exchange of groups with methane | -2.6 |
| N#CCOC(=O)C(N)CN + C (methane) ⇌ CCN (ethylamine) + N#CCOC(=O)CN | exchange of groups with methane | 6.4 |
| N#CCOC(=O)C(N)CN + O (water) ⇌ N#CCO + NCC(N)C(=O)O | hydrolysis of the C(=O)-O bond | 0.6 |
| O=C(CCO)c1cccc(CO)c1 + C (methane) ⇌ CC(=O)c1cccc(CO)c1 + CCO (ethanol) | exchange of groups with methane | 4.7 |
| O=C(CCO)c1cccc(CO)c1 + CO (methanol) ⇌ COC(O)(CCO)c1cccc(CO)c1 | addition of methanol to the carbonyl group | -6.2 |
| O=C(CCO)c1cccc(CO)c1 ⇌ C=CC(=O)c1cccc(CO)c1 + O (water) | loss of water | 11.4 |
| O=C(CCO)c1cccc(CO)c1 + ClCl (chlorine) ⇌ O=C(c1cccc(CO)c1)C(Cl)CO + Cl (hydrogen chloride) | chlorination of a saturated carbon | -25.2 |
| O=C(CCO)c1cccc(CO)c1 + ClCl (chlorine) ⇌ O=C(CCO)c1cccc(CO)c1Cl + Cl (hydrogen chloride) | chlorination of the aromatic ring | -24.3 |
| O=C(CCO)c1cccc(CO)c1 + [H][H] (hydrogen) ⇌ OCCC(O)c1cccc(CO)c1 | hydrogenation of the C=O bond | -11.6 |
| O=C(CCO)c1cccc(CO)c1 + O[N+](=O)[O-] (nitric acid) ⇌ O=C(CCO)c1cc(CO)cc([N+](=O)[O-])c1 + O (water) | nitration of the aromatic ring with nitric acid | -29.3 |
| O=C(CCO)c1cccc(CO)c1 + ClCl (chlorine) ⇌ O=C(CC(O)Cl)c1cccc(CO)c1 + Cl (hydrogen chloride) | chlorination of a saturated carbon | -33.1 |
| C#CC1CC(C2CC2)CCC1=O + O (water) ⇌ C#CC1CC(C2CC2)CCC1(O)O | hydration of the carbonyl group | -9.9 |
| C#CC1CC(C2CC2)CCC1=O + [H][H] (hydrogen) ⇌ C#CC1CC(CCC)CCC1=O | opening of the three-membered ring with hydrogen | -36.3 |
| C#CC1CC(C2CC2)CCC1=O + C#N (hydrogen cyanide) ⇌ C#CC1CC(C2CC2)CCC1(O)C#N | addition of hydrogen cyanide to the carbonyl group | -15.7 |
| C#CC1CC(C2CC2)CCC1=O + [H][H] (hydrogen) ⇌ C#CC1CC(C2CC2)CCC1O | hydrogenation of the C=O bond | -18.6 |
| C#CC1CC(C2CC2)CCC1=O + NO (hydroxylamine) ⇌ C#CC1CC(C2CC2)CCC1=NO + O (water) | oxime formation | -12.2 |
| C#CC1CC(C2CC2)CCC1=O + ClCl (chlorine) ⇌ C#CC1CC(C2(Cl)CC2)CCC1=O + Cl (hydrogen chloride) | chlorination of a saturated carbon | -31.3 |
| C#CC1CC(C2CC2)CCC1=O + CO (methanol) ⇌ C#CC1CC(C2CC2)CCC1(O)OC | addition of methanol to the carbonyl group | -13.3 |
| C#CC1CC(C2CC2)CCC1=O + [H][H] (hydrogen) ⇌ C=CC1CC(C2CC2)CCC1=O | hydrogenation of the C#C bond to C=C | -41.9 |
| FC=C(c1ccc(Cl)cc1)C1CC1 + O[N+](=O)[O-] (nitric acid) ⇌ O=[N+]([O-])c1cc(C(=CF)C2CC2)ccc1Cl + O (water) | nitration of the aromatic ring with nitric acid | -23.3 |
| FC=C(c1ccc(Cl)cc1)C1CC1 + [H][H] (hydrogen) ⇌ CC(C)C(=CF)c1ccc(Cl)cc1 | opening of the three-membered ring with hydrogen | -36.6 |
| FC=C(c1ccc(Cl)cc1)C1CC1 + [H][H] (hydrogen) ⇌ CCCC(=CF)c1ccc(Cl)cc1 | opening of the three-membered ring with hydrogen | -37.0 |
| FC=C(c1ccc(Cl)cc1)C1CC1 + O (water) ⇌ OC(F)C(c1ccc(Cl)cc1)C1CC1 | addition of water to the C=C bond | -18.2 |
| FC=C(c1ccc(Cl)cc1)C1CC1 + BrBr (bromine) ⇌ FC(Br)C(Br)(c1ccc(Cl)cc1)C1CC1 | addition of bromine to the C=C bond | -23.8 |
| FC=C(c1ccc(Cl)cc1)C1CC1 + Br (hydrogen bromide) ⇌ FCC(Br)(c1ccc(Cl)cc1)C1CC1 | addition of hydrogen bromide to the C=C bond | -14.1 |
| FC=C(c1ccc(Cl)cc1)C1CC1 + C (methane) ⇌ CC1CC1 (methylcyclopropane) + FC=Cc1ccc(Cl)cc1 | exchange of groups with methane | 4.1 |
| FC=C(c1ccc(Cl)cc1)C1CC1 + ClCl (chlorine) ⇌ FC=C(c1ccc(Cl)cc1)C1(Cl)CC1 + Cl (hydrogen chloride) | chlorination of a saturated carbon | -28.6 |